Computed positions (Å) and forces (eV/Å, ±0.009), one bond to hydrogen stretched or pressed. Atoms in the order of the SMILES, hydrogens last

| molecule | bond | relaxed length (Å) | length (Å) | force on H, away from its neighbour (eV/Å) | energy above the relaxed shape (eV) |
| --- | --- | --- | --- | --- | --- |
| CN(C)CSC(=O)CCCl | C1–H12 | 1.087 | 0.957 | 6.465 | 0.372 |
| COCC(=O)COP(=O)(O)O | C1–H13 | 1.093 | 1.421 | -4.290 | 0.960 |
| CC(=O)N[C@@H]1COC(=O)C1 | C5–H15 | 1.086 | 0.956 | 6.482 | 0.372 |
| O=[N+]([O-])c1ccc(C=C=CC(F)(F)F)cc1 | C5–H17 | 1.078 | 0.949 | 6.816 | 0.389 |
| COc1ccc(/C=C\N(C)CCO)cc1 | C8–H22 | 1.092 | 1.311 | -3.786 | 0.511 |
| C#CCCSSCC#C | C7–H16 | 1.091 | 0.959 | 6.346 | 0.365 |
| C=C(C=O)/C=C/[Si](C)(C)C | C6–H15 | 1.089 | 1.002 | 3.747 | 0.151 |

CN(C)CSC(=O)CCCl:

| atom | x (Å) | y (Å) | z (Å) | Fx (eV/Å) | Fy (eV/Å) | Fz (eV/Å) |
| --- | --- | --- | --- | --- | --- | --- |
| C1 | -0.153 | 1.896 | -2.592 | 4.719 | -3.080 | 2.434 |
| N2 | -0.615 | 0.573 | -2.217 | 0.087 | -0.112 | 0.051 |
| C3 | -1.713 | 0.635 | -1.270 | -0.001 | 0.019 | -0.024 |
| C4 | 0.438 | -0.292 | -1.810 | -0.005 | -0.010 | 0.004 |
| S5 | 1.369 | 0.203 | -0.275 | 0.000 | -0.005 | 0.001 |
| C6 | 0.544 | -0.813 | 0.923 | -0.018 | -0.004 | -0.021 |
| O7 | -0.336 | -1.598 | 0.657 | 0.004 | 0.005 | 0.007 |
| C8 | 1.058 | -0.601 | 2.331 | 0.019 | -0.041 | 0.021 |
| C9 | 0.378 | -1.538 | 3.305 | -0.027 | 0.002 | -0.021 |
| Cl10 | 0.990 | -1.247 | 4.956 | 0.005 | 0.000 | 0.003 |
| H11 | 0.632 | 1.811 | -3.342 | 0.071 | -0.046 | 0.047 |
| H12 | -0.881 | 2.389 | -2.969 | -4.939 | 3.309 | -2.541 |
| H13 | 0.240 | 2.460 | -1.734 | 0.082 | -0.069 | 0.016 |
| H14 | -2.045 | -0.372 | -1.027 | -0.004 | 0.013 | -0.012 |
| H15 | -2.537 | 1.186 | -1.719 | 0.002 | -0.010 | 0.014 |
| H16 | -1.427 | 1.140 | -0.336 | 0.000 | -0.003 | 0.001 |
| H17 | 1.202 | -0.340 | -2.583 | -0.008 | 0.003 | 0.004 |
| H18 | 0.057 | -1.285 | -1.588 | 0.000 | -0.013 | 0.006 |
| H19 | 0.882 | 0.438 | 2.611 | -0.004 | 0.031 | 0.006 |
| H20 | 2.138 | -0.749 | 2.340 | -0.005 | 0.006 | -0.003 |
| H21 | -0.695 | -1.383 | 3.326 | 0.020 | -0.002 | 0.002 |
| H22 | 0.577 | -2.577 | 3.065 | 0.002 | 0.004 | 0.002 |

COCC(=O)COP(=O)(O)O:

| atom | x (Å) | y (Å) | z (Å) | Fx (eV/Å) | Fy (eV/Å) | Fz (eV/Å) |
| --- | --- | --- | --- | --- | --- | --- |
| C1 | -2.356 | -2.681 | 0.277 | -2.359 | 2.038 | -1.079 |
| O2 | -1.190 | -1.889 | 0.180 | -0.652 | -0.227 | -0.040 |
| C3 | -1.277 | -0.741 | 0.981 | 0.052 | 0.094 | 0.093 |
| C4 | -0.057 | 0.123 | 0.774 | 0.023 | 0.011 | 0.016 |
| O5 | 0.143 | 1.073 | 1.499 | -0.011 | -0.024 | -0.005 |
| C6 | 0.848 | -0.228 | -0.383 | -0.007 | 0.005 | -0.003 |
| O7 | 1.988 | 0.605 | -0.436 | -0.008 | -0.015 | 0.009 |
| P8 | 1.792 | 2.130 | -0.857 | 0.024 | 0.038 | -0.017 |
| O9 | 0.587 | 2.328 | -1.655 | 0.001 | -0.006 | -0.001 |
| O10 | 3.150 | 2.501 | -1.560 | -0.022 | -0.014 | 0.003 |
| O11 | 1.957 | 2.936 | 0.473 | 0.015 | 0.007 | -0.019 |
| H12 | -2.510 | -3.025 | 1.303 | -0.257 | 0.241 | -0.074 |
| H13 | -3.500 | -1.949 | -0.142 | 3.420 | -2.240 | 1.300 |
| H14 | -2.217 | -3.538 | -0.374 | -0.204 | 0.161 | -0.143 |
| H15 | -2.152 | -0.133 | 0.716 | -0.009 | -0.059 | -0.030 |
| H16 | -1.349 | -0.986 | 2.046 | -0.007 | -0.001 | -0.023 |
| H17 | 1.191 | -1.254 | -0.272 | 0.012 | -0.006 | -0.002 |
| H18 | 0.261 | -0.161 | -1.301 | 0.002 | 0.001 | -0.011 |
| H19 | 3.040 | 2.527 | -2.514 | 0.001 | 0.003 | 0.009 |
| H20 | 1.388 | 2.533 | 1.147 | -0.012 | -0.010 | 0.013 |

CC(=O)N[C@@H]1COC(=O)C1:

| atom | x (Å) | y (Å) | z (Å) | Fx (eV/Å) | Fy (eV/Å) | Fz (eV/Å) |
| --- | --- | --- | --- | --- | --- | --- |
| C1 | -0.056 | 0.720 | -2.911 | 0.025 | 0.018 | -0.007 |
| C2 | -0.659 | 0.683 | -1.532 | -0.013 | -0.015 | 0.018 |
| O3 | -1.570 | 1.419 | -1.192 | 0.005 | -0.005 | 0.013 |
| N4 | -0.123 | -0.221 | -0.668 | 0.105 | -0.035 | -0.086 |
| C5 | -0.603 | -0.303 | 0.696 | 6.214 | 0.431 | 0.096 |
| C6 | -0.134 | 0.889 | 1.532 | 0.106 | -0.019 | 0.003 |
| O7 | 1.183 | 0.539 | 1.990 | 0.001 | 0.024 | 0.020 |
| C8 | 1.351 | -0.804 | 1.960 | -0.040 | 0.000 | -0.014 |
| O9 | 2.357 | -1.342 | 2.313 | 0.042 | -0.018 | 0.018 |
| C10 | 0.085 | -1.446 | 1.420 | 0.051 | 0.025 | 0.023 |
| H11 | -0.857 | 0.673 | -3.643 | -0.013 | -0.001 | -0.005 |
| H12 | 0.650 | -0.088 | -3.091 | -0.003 | 0.009 | 0.002 |
| H13 | 0.454 | 1.674 | -3.037 | -0.005 | -0.018 | -0.002 |
| H14 | 0.654 | -0.785 | -0.959 | -0.002 | 0.024 | -0.002 |
| H15 | -1.557 | -0.359 | 0.688 | -6.469 | -0.414 | -0.057 |
| H16 | -0.780 | 1.042 | 2.398 | -0.004 | 0.000 | -0.005 |
| H17 | -0.065 | 1.805 | 0.956 | 0.001 | -0.002 | 0.004 |
| H18 | -0.510 | -1.775 | 2.274 | 0.000 | -0.002 | -0.016 |
| H19 | 0.313 | -2.313 | 0.808 | 0.001 | -0.005 | 0.000 |

O=[N+]([O-])c1ccc(C=C=CC(F)(F)F)cc1:

| atom | x (Å) | y (Å) | z (Å) | Fx (eV/Å) | Fy (eV/Å) | Fz (eV/Å) |
| --- | --- | --- | --- | --- | --- | --- |
| O1 | -4.146 | -0.793 | 2.155 | 0.048 | 0.022 | 0.008 |
| N2 | -3.946 | -1.151 | 1.004 | -0.003 | 0.003 | 0.006 |
| O3 | -4.743 | -1.770 | 0.316 | -0.014 | -0.015 | -0.017 |
| C4 | -2.652 | -0.809 | 0.402 | 0.057 | -0.024 | -0.146 |
| C5 | -1.725 | -0.108 | 1.161 | 1.415 | -1.723 | -6.206 |
| C6 | -0.507 | 0.214 | 0.588 | -0.012 | -0.041 | -0.115 |
| C7 | -0.220 | -0.156 | -0.731 | 0.003 | 0.007 | 0.035 |
| C8 | 1.060 | 0.181 | -1.367 | 0.035 | 0.020 | 0.006 |
| C9 | 2.003 | 0.899 | -0.808 | -0.027 | -0.022 | -0.018 |
| C10 | 2.938 | 1.612 | -0.242 | -0.019 | -0.015 | -0.001 |
| C11 | 4.016 | 0.995 | 0.592 | 0.014 | -0.044 | -0.002 |
| F12 | 5.226 | 1.272 | 0.091 | -0.008 | -0.001 | 0.004 |
| F13 | 3.904 | -0.329 | 0.675 | 0.004 | 0.032 | -0.004 |
| F14 | 3.990 | 1.483 | 1.838 | 0.001 | 0.009 | 0.008 |
| C15 | -1.174 | -0.866 | -1.464 | -0.018 | 0.016 | 0.023 |
| C16 | -2.400 | -1.196 | -0.903 | -0.002 | -0.010 | 0.010 |
| H17 | -1.936 | 0.136 | 2.053 | -1.480 | 1.769 | 6.414 |
| H18 | 0.231 | 0.755 | 1.163 | -0.002 | 0.006 | 0.013 |
| H19 | 1.230 | -0.192 | -2.370 | 0.005 | -0.001 | -0.006 |
| H20 | 2.983 | 2.688 | -0.342 | 0.006 | 0.019 | -0.001 |
| H21 | -0.957 | -1.158 | -2.482 | 0.004 | -0.001 | 0.000 |
| H22 | -3.148 | -1.742 | -1.453 | -0.007 | -0.004 | -0.011 |

COc1ccc(/C=C\N(C)CCO)cc1:

| atom | x (Å) | y (Å) | z (Å) | Fx (eV/Å) | Fy (eV/Å) | Fz (eV/Å) |
| --- | --- | --- | --- | --- | --- | --- |
| C1 | -4.699 | 0.278 | 1.851 | 0.026 | 0.000 | -0.009 |
| O2 | -3.974 | 0.687 | 0.707 | -0.027 | -0.005 | 0.005 |
| C3 | -2.622 | 0.727 | 0.820 | 0.029 | 0.003 | 0.031 |
| C4 | -1.919 | 0.442 | 1.986 | -0.013 | -0.005 | -0.008 |
| C5 | -0.527 | 0.510 | 1.978 | 0.014 | 0.001 | 0.009 |
| C6 | 0.187 | 0.840 | 0.829 | -0.054 | -0.001 | -0.088 |
| C7 | 1.655 | 0.855 | 0.875 | 0.314 | 0.009 | 0.083 |
| C8 | 2.497 | 0.483 | -0.096 | 3.132 | 0.079 | 0.291 |
| N9 | 2.088 | -0.027 | -1.362 | 0.396 | 0.095 | 0.304 |
| C10 | 2.782 | 0.676 | -2.432 | 0.007 | 0.038 | -0.048 |
| C11 | 2.335 | -1.470 | -1.442 | -0.009 | -0.062 | -0.015 |
| C12 | 1.344 | -2.250 | -0.604 | 0.008 | -0.012 | 0.001 |
| O13 | 0.019 | -2.098 | -1.072 | 0.016 | -0.011 | -0.001 |
| C14 | -0.544 | 1.151 | -0.329 | 0.007 | -0.009 | 0.042 |
| C15 | -1.925 | 1.095 | -0.334 | -0.021 | -0.001 | -0.012 |
| H16 | -4.550 | 0.971 | 2.681 | 0.000 | 0.003 | 0.006 |
| H17 | -4.409 | -0.728 | 2.161 | -0.003 | 0.002 | 0.001 |
| H18 | -5.744 | 0.281 | 1.561 | -0.010 | 0.003 | -0.010 |
| H19 | -2.430 | 0.167 | 2.895 | 0.008 | 0.003 | -0.011 |
| H20 | 0.012 | 0.282 | 2.888 | 0.003 | 0.003 | 0.005 |
| H21 | 2.101 | 1.156 | 1.816 | -0.011 | -0.003 | 0.003 |
| H22 | 3.789 | 0.540 | 0.119 | -3.732 | -0.183 | -0.611 |
| H23 | 2.569 | 1.742 | -2.364 | 0.002 | -0.008 | 0.001 |
| H24 | 2.429 | 0.309 | -3.394 | -0.014 | -0.009 | 0.005 |
| H25 | 3.873 | 0.539 | -2.384 | -0.045 | -0.008 | 0.038 |
| H26 | 3.364 | -1.719 | -1.134 | -0.021 | 0.040 | -0.003 |
| H27 | 2.215 | -1.764 | -2.486 | -0.005 | 0.007 | 0.003 |
| H28 | 1.577 | -3.313 | -0.670 | -0.001 | 0.019 | -0.002 |
| H29 | 1.424 | -1.952 | 0.446 | 0.001 | -0.003 | -0.004 |
| H30 | -0.190 | -1.161 | -1.018 | -0.017 | 0.009 | 0.009 |
| H31 | -0.017 | 1.433 | -1.227 | 0.012 | 0.005 | -0.017 |
| H32 | -2.491 | 1.332 | -1.224 | 0.008 | 0.001 | 0.003 |

C#CCCSSCC#C:

| atom | x (Å) | y (Å) | z (Å) | Fx (eV/Å) | Fy (eV/Å) | Fz (eV/Å) |
| --- | --- | --- | --- | --- | --- | --- |
| C1 | 0.133 | -1.212 | 3.813 | 0.003 | 0.013 | -0.020 |
| C2 | 0.247 | -0.480 | 2.863 | 0.005 | 0.003 | -0.012 |
| C3 | 0.410 | 0.391 | 1.702 | -0.002 | 0.007 | -0.004 |
| C4 | 0.977 | -0.335 | 0.486 | 0.008 | 0.017 | 0.013 |
| S5 | -0.106 | -1.636 | -0.171 | -0.009 | -0.015 | 0.012 |
| S6 | -1.764 | -0.621 | -0.749 | 0.057 | -0.031 | 0.052 |
| C7 | -1.383 | -0.148 | -2.470 | 5.295 | -1.938 | 2.215 |
| C8 | -0.376 | 0.896 | -2.589 | 0.108 | 0.000 | 0.033 |
| C9 | 0.454 | 1.764 | -2.690 | 0.001 | 0.004 | -0.006 |
| H10 | 0.022 | -1.856 | 4.648 | -0.004 | -0.019 | 0.027 |
| H11 | -0.551 | 0.835 | 1.436 | 0.005 | -0.004 | 0.003 |
| H12 | 1.080 | 1.214 | 1.960 | -0.006 | -0.008 | -0.003 |
| H13 | 1.894 | -0.865 | 0.747 | -0.005 | -0.007 | 0.002 |
| H14 | 1.195 | 0.371 | -0.310 | -0.002 | 0.003 | -0.003 |
| H15 | -1.078 | -1.043 | -3.009 | 0.084 | -0.018 | 0.064 |
| H16 | -2.219 | 0.153 | -2.832 | -5.541 | 1.985 | -2.372 |
| H17 | 1.182 | 2.531 | -2.784 | 0.004 | 0.008 | -0.001 |

C=C(C=O)/C=C/[Si](C)(C)C:

| atom | x (Å) | y (Å) | z (Å) | Fx (eV/Å) | Fy (eV/Å) | Fz (eV/Å) |
| --- | --- | --- | --- | --- | --- | --- |
| C1 | 3.152 | 1.162 | -0.916 | -0.011 | -0.025 | -0.004 |
| C2 | 2.038 | 1.752 | -0.457 | -0.012 | 0.000 | 0.017 |
| C3 | 2.111 | 3.207 | -0.185 | -0.036 | 0.011 | 0.013 |
| O4 | 1.173 | 3.880 | 0.175 | 0.034 | -0.022 | -0.012 |
| C5 | 0.747 | 1.085 | -0.237 | -0.117 | 0.040 | -0.003 |
| C6 | 0.581 | -0.229 | -0.014 | -2.931 | 2.045 | -0.146 |
| Si7 | -1.080 | -1.035 | 0.247 | -0.038 | 0.060 | -0.001 |
| C8 | -1.330 | -2.337 | -1.070 | -0.007 | -0.008 | -0.011 |
| C9 | -1.103 | -1.848 | 1.929 | -0.001 | -0.028 | -0.011 |
| C10 | -2.417 | 0.261 | 0.140 | -0.009 | -0.025 | -0.001 |
| H11 | 4.062 | 1.733 | -1.038 | 0.013 | 0.007 | 0.001 |
| H12 | 3.175 | 0.116 | -1.188 | 0.005 | 0.007 | 0.002 |
| H13 | 3.108 | 3.658 | -0.340 | 0.005 | 0.003 | -0.005 |
| H14 | -0.108 | 1.751 | -0.237 | 0.010 | 0.028 | -0.006 |
| H15 | 1.406 | -0.797 | 0.026 | 3.080 | -2.129 | 0.143 |
| H16 | -2.285 | -2.849 | -0.937 | 0.015 | 0.008 | 0.001 |
| H17 | -0.542 | -3.090 | -1.033 | -0.002 | -0.002 | -0.001 |
| H18 | -1.322 | -1.894 | -2.067 | -0.003 | -0.003 | 0.008 |
| H19 | -2.044 | -2.376 | 2.094 | 0.012 | 0.006 | 0.001 |
| H20 | -0.987 | -1.111 | 2.723 | 0.004 | 0.010 | 0.013 |
| H21 | -0.294 | -2.575 | 2.026 | -0.012 | 0.006 | 0.001 |
| H22 | -2.282 | 1.038 | 0.894 | 0.000 | 0.005 | 0.005 |
| H23 | -3.397 | -0.192 | 0.301 | 0.000 | 0.002 | 0.002 |
| H24 | -2.432 | 0.741 | -0.839 | 0.002 | 0.006 | -0.007 |